# Conformers, calculated (gas phase, atoms numbered as in the SMILES, hydrogens last, from a machine-learned potential, ±0.1 kcal/mol)

## NS(=O)(=O)CC/C(=N\O)c1onnc1F

{"conformer": "1", "shape": "H16-N1-S2-O3 124°; N1-S2-C5-C6 -58°; S2-C5-C6-C7 -67°; C5-C6-C7-N8 -76°; C7-N8-O9-H22 -180°", "energy_above_the_lowest_kcal_per_mol": 0.00}
{"conformer": "2", "shape": "H16-N1-S2-O3 -3°; N1-S2-C5-C6 -65°; S2-C5-C6-C7 -76°; C5-C6-C7-N8 -72°; C7-N8-O9-H22 -179°", "energy_above_the_lowest_kcal_per_mol": 0.95}
{"conformer": "3", "shape": "H16-N1-S2-O3 -148°; N1-S2-C5-C6 -55°; S2-C5-C6-C7 -62°; C5-C6-C7-N8 112°; C7-N8-O9-H22 178°", "energy_above_the_lowest_kcal_per_mol": 1.46}
{"conformer": "4", "shape": "H16-N1-S2-O3 125°; N1-S2-C5-C6 62°; S2-C5-C6-C7 -84°; C5-C6-C7-N8 -72°; C7-N8-O9-H22 -178°", "energy_above_the_lowest_kcal_per_mol": 1.56}
{"conformer": "5", "shape": "H16-N1-S2-O3 5°; N1-S2-C5-C6 178°; S2-C5-C6-C7 -74°; C5-C6-C7-N8 -74°; C7-N8-O9-H22 -178°", "energy_above_the_lowest_kcal_per_mol": 1.77}

## NS(=O)(=O)CC[C@]1(Sc2nnco2)CS[C@H](F)C1

{"conformer": "1", "shape": "H19-N1-S2-O3 -27°; N1-S2-C5-C6 61°; S2-C5-C6-C7 -169°; C5-C6-C7-S8 54°; C6-C7-S8-C9 42°", "energy_above_the_lowest_kcal_per_mol": 0.00}
{"conformer": "2", "shape": "H19-N1-S2-O3 -126°; N1-S2-C5-C6 -61°; S2-C5-C6-C7 -168°; C5-C6-C7-S8 59°; C6-C7-S8-C9 44°", "energy_above_the_lowest_kcal_per_mol": 0.05}
{"conformer": "3", "shape": "H19-N1-S2-O3 3°; N1-S2-C5-C6 -179°; S2-C5-C6-C7 -171°; C5-C6-C7-S8 59°; C6-C7-S8-C9 45°", "energy_above_the_lowest_kcal_per_mol": 0.32}
{"conformer": "4", "shape": "H19-N1-S2-O3 2°; N1-S2-C5-C6 -65°; S2-C5-C6-C7 173°; C5-C6-C7-S8 -60°; C6-C7-S8-C9 -62°", "energy_above_the_lowest_kcal_per_mol": 0.58}
{"conformer": "5", "shape": "H19-N1-S2-O3 131°; N1-S2-C5-C6 -61°; S2-C5-C6-C7 -173°; C5-C6-C7-S8 61°; C6-C7-S8-C9 59°", "energy_above_the_lowest_kcal_per_mol": 1.02}